Electron affinities of radicals, computed (gas phase, 298.15 K, ±1.9 kJ/mol)

radical	anion	electron affinity (kJ/mol)
CC([CH]C(N)=O)CO	CC([CH-]C(N)=O)CO	186
CC(CO)CC([NH])=O	CC(CO)CC([NH-])=O	321
CC(C[O])CC1CC1	CC(C[O-])CC1CC1	190
CC(C[O])CCN	CC(C[O-])CCN	213
CC(C[O])CN(C)C	CC(C[O-])CN(C)C	184
CC(CO)P([O])(=O)O	CC(CO)P(=O)([O-])O	439
CC([CH]S(C)(=O)=O)OO	CC([CH-]S(C)(=O)=O)OO	243
[CH2]S(=O)(=O)CC(C)OO	[CH2-]S(=O)(=O)CC(C)OO	253
CC(CS(C)(=O)=O)O[O]	CC(CS(C)(=O)=O)O[O-]	212
CC(C[S])C(C)(C)C	CC(C[S-])C(C)(C)C	199
CC(C[S])C(F)(F)F	CC(C[S-])C(F)(F)F	233
CC(C[S])N(C)C	CC(C[S-])N(C)C	201
CC(C[S])OS(C)(=O)=O	CC(C[S-])OS(C)(=O)=O	258
[CH2]S(=O)(=O)OC(C)CS	[CH2-]S(=O)(=O)OC(C)CS	253
C[C](C[N+](=O)[O-])C(N)=O	C[C-](C[N+](=O)[O-])C(N)=O	206
CC(C[N+](=O)[O-])C([NH])=O	CC(C[N+](=O)[O-])C([NH-])=O	330